Bonds broken and formed, calculated (gas phase, 298.15 K, bond dissociation enthalpies in kJ/mol, from a machine-learned potential, ±2 kJ/mol)

CC(=O)c1ccc(C(F)(F)F)s1 + chlorine, ClCl → acetyl chloride, CC(=O)Cl + FC(F)(F)c1ccc(Cl)s1: ΔH -85 kJ/mol
  broken: C-C in CC(=O)c1ccc(C(F)(F)F)s1 433, Cl-Cl in chlorine, ClCl 242
  formed: C-Cl in acetyl chloride, CC(=O)Cl 352, C-Cl in FC(F)(F)c1ccc(Cl)s1 408